## Geometry and vibrations (calculated, gas phase, Å, at the energy minimum)

### N[C@@H]1C[C@H](F)OC1=O, C4H6FNO2

Harmonic vibrations (cm^-1): 93, 122, 246, 303, 366, 414, 487, 517, 687, 736, 804, 833, 866, 918, 963, 998, 1046, 1124, 1134, 1164, 1207, 1260, 1300, 1347, 1389, 1400, 1426, 1483, 1666, 1871, 3089, 3118, 3150, 3158, 3495, 3583
Zero-point energy: 2.961 eV
Entropy at 298.15 K (vibrations below 60 cm^-1 counted as 60): 348.0 J/(mol K)
Rotational constants (GHz): 2.949, 2.100, 1.615

14
C4H6FNO2
F 1.3713 1.5779 0.4242
O -1.9891 -0.3278 1.5801
C -1.1709 0.0180 0.7873
H -0.9153 -1.6051 -0.5844
H 1.2382 -0.0520 -1.4654
C -0.2943 -0.8440 -0.1199
N 0.7772 -1.5033 0.6149
O -0.8579 1.3448 0.5952
H -0.4347 0.2769 -1.9621
C 0.2376 0.1773 -1.1122
H 1.3637 -0.8163 1.0733
C 0.2064 1.4620 -0.3058
H 0.3842 -2.0925 1.3383
H 0.0835 2.3841 -0.8636

### N[C@@H]1C[C@H](N)C(=O)O1, C4H8N2O2

Harmonic vibrations (cm^-1): 104, 141, 245, 300, 369, 391, 432, 486, 508, 670, 736, 770, 823, 853, 870, 924, 955, 983, 1025, 1092, 1151, 1167, 1186, 1236, 1294, 1352, 1366, 1378, 1398, 1456, 1491, 1653, 1670, 1840, 3053, 3082, 3130, 3143, 3495, 3502, 3582, 3605
Zero-point energy: 3.652 eV
Entropy at 298.15 K (vibrations below 60 cm^-1 counted as 60): 350.7 J/(mol K)
Rotational constants (GHz): 2.981, 2.080, 1.626

16
C4H8N2O2
C -0.3286 0.4212 0.9924
N 0.7481 -0.4133 1.5326
C 0.1204 1.1518 -0.2610
O -2.1746 -1.1632 1.1044
H 0.8216 -1.4274 -2.2549
N 1.0215 -0.6936 -1.5908
O -1.2822 -0.6315 -0.8835
H 1.1604 1.4654 -0.2307
H -0.5109 2.0225 -0.4288
H 0.3735 -1.0212 2.2511
C -0.1173 0.1230 -1.3645
H -0.4463 0.5589 -2.3025
C -1.3832 -0.5403 0.4553
H -0.7901 1.0797 1.7300
H 1.3404 -1.1033 -0.7207
H 1.4475 0.1712 1.9716

### N[C@@H]1C[C@@H](O)C(=O)O1, C4H7NO3

Harmonic vibrations (cm^-1): 92, 121, 249, 317, 356, 385, 392, 494, 530, 636, 685, 746, 810, 871, 902, 942, 997, 1031, 1075, 1168, 1199, 1218, 1257, 1294, 1349, 1353, 1379, 1421, 1461, 1483, 1677, 1838, 3065, 3085, 3108, 3151, 3529, 3622, 3816
Zero-point energy: 3.292 eV
Entropy at 298.15 K (vibrations below 60 cm^-1 counted as 60): 353.7 J/(mol K)
Rotational constants (GHz): 3.348, 1.861, 1.360

15
C4H7NO3
H 0.3088 0.8682 -2.0885
H 1.1266 -2.1316 1.0039
H -1.1549 2.4141 -1.0952
O -1.3496 1.4786 -0.9897
C -0.3593 -0.6596 -0.6592
O 0.8018 0.4814 1.0449
H -1.0827 -0.2727 1.3558
N 0.2550 -1.8217 1.4106
C -0.1774 -0.6004 0.8497
O 1.4895 2.2910 -0.0923
H 0.3648 -1.7600 2.4117
C 0.8337 1.2894 -0.0296
H -1.3379 -1.0333 -0.9450
H 0.4087 -1.3091 -1.0817
C -0.1272 0.7658 -1.0954

### N[C@@H]1C[C@@H](S)C(=O)O1, C4H7NO2S

Harmonic vibrations (cm^-1): 95, 120, 153, 206, 282, 341, 374, 501, 516, 620, 654, 659, 756, 807, 840, 907, 957, 1005, 1008, 1054, 1142, 1202, 1215, 1233, 1283, 1303, 1344, 1372, 1466, 1488, 1676, 1850, 2696, 3050, 3082, 3132, 3147, 3528, 3620
Zero-point energy: 3.142 eV
Entropy at 298.15 K (vibrations below 60 cm^-1 counted as 60): 370.0 J/(mol K)
Rotational constants (GHz): 2.587, 1.419, 1.054

15
C4H7NO2S
C 0.3108 -0.8550 0.3265
H 1.2451 -2.1548 1.5597
H 1.5666 0.5872 -0.6179
H 0.6532 -0.3970 -1.7750
H 2.1466 -0.8413 1.1592
O -1.3250 1.9967 1.4379
H -0.2535 2.1243 -1.0356
S -2.0258 0.7033 -1.6167
O -0.3352 -0.0139 1.3387
H -0.4222 -1.6108 0.0458
H -2.3222 -0.4047 -0.9260
N 1.4646 -1.5049 0.8193
C 0.6059 0.1059 -0.8143
C -0.7947 1.1399 0.7975
C -0.5141 1.1251 -0.6991